Calculated conformers of CN(C)[C@@H]1CC[C@@]23CCCC[C@@H]2NCO[C@@H]3C1 (gas phase, atoms numbered as in the SMILES, hydrogens last, ±0.1 kcal/mol)

conformer	shape	ΔE (kcal/mol)
1	C1-N2-C4-C5 178°; N2 on C4 equatorial; C8 on C7 axial; C12 on C7 equatorial; O15 on C16 equatorial; C6 on C7 axial; C16 on C7 equatorial; N13 on C12 axial; C6 on C7 equatorial; C8 on C7 axial; C11 on C12 equatorial; C17 on C16 equatorial	0.00
2	C1-N2-C4-C5 -70°; N2 on C4 equatorial; C8 on C7 axial; C12 on C7 equatorial; O15 on C16 equatorial; C6 on C7 axial; C16 on C7 equatorial; N13 on C12 axial; C6 on C7 equatorial; C8 on C7 axial; C11 on C12 equatorial; C17 on C16 equatorial	0.30
3	C1-N2-C4-C5 -160°	5.83
4	C1-N2-C4-C5 -60°	5.84